**Vibrations (calculated, gas phase, harmonic)**

C=C[C@H]([SiH3])N/C=C/Cl, C5H10ClNSi:

Harmonic vibrations (cm^-1): 56, 97, 108, 140, 159, 192, 227, 272, 304, 361, 427, 529, 561, 599, 646, 671, 748, 832, 905, 929, 934, 940, 944, 959, 963, 1007, 1018, 1114, 1173, 1240, 1268, 1319, 1327, 1336, 1447, 1518, 1683, 1695, 2244, 2261, 2270, 3014, 3145, 3156, 3192, 3238, 3246, 3607
Zero-point energy: 85.8 kcal/mol
Entropy at 298.15 K (vibrations below 60 cm^-1 counted as 60): 421.9 J/(mol K)
Rotational constants (GHz): 2.831, 0.605, 0.540

O=C(Nc1cccc2c1CCN2)[C@]12CCSC[C@H]1OCO2, C15H18N2O3S:

Harmonic vibrations (cm^-1): 15, 30, 51, 64, 93, 107, 156, 162, 174, 192, 215, 224, 263, 275, 279, 309, 325, 345, 419, 440, 468, 487, 511, 532, 564, 599, 620, 654, 672, 680, 682, 701, 717, 744, 756, 762, 779, 803, 825, 836, 859, 890, 900, 926, 947, 961, 985, 988, 1015, 1028, 1046, 1052, 1061, 1078, 1087, 1091, 1113, 1139, 1177, 1178, 1186, 1192, 1204, 1210, 1231, 1245, 1255, 1278, 1282, 1293, 1316, 1323, 1326, 1328, 1337, 1366, 1373, 1378, 1403, 1428, 1446, 1452, 1470, 1481, 1487, 1492, 1520, 1528, 1553, 1583, 1653, 1666, 1735, 2963, 2996, 3004, 3029, 3038, 3065, 3071, 3083, 3100, 3113, 3123, 3125, 3130, 3185, 3201, 3257, 3591, 3593
Zero-point energy: 201.2 kcal/mol
Entropy at 298.15 K (vibrations below 60 cm^-1 counted as 60): 569.6 J/(mol K)
Rotational constants (GHz): 0.683, 0.149, 0.131

O=C(Nc1cccc2c1CCN2)[C@]12CCSC[C@@H]1OCO2, C15H18N2O3S:

Harmonic vibrations (cm^-1): 14, 33, 59, 76, 107, 115, 162, 169, 183, 212, 242, 256, 267, 281, 296, 309, 337, 367, 433, 442, 475, 486, 511, 539, 558, 567, 609, 621, 647, 669, 694, 704, 720, 741, 754, 760, 766, 803, 831, 846, 872, 889, 900, 931, 956, 960, 963, 985, 1007, 1033, 1041, 1055, 1061, 1079, 1087, 1091, 1136, 1145, 1159, 1177, 1184, 1191, 1200, 1206, 1217, 1236, 1246, 1253, 1264, 1282, 1308, 1320, 1324, 1337, 1343, 1354, 1365, 1374, 1418, 1427, 1445, 1469, 1478, 1487, 1489, 1494, 1520, 1528, 1548, 1577, 1654, 1665, 1738, 2993, 3004, 3023, 3032, 3042, 3076, 3085, 3086, 3098, 3101, 3112, 3142, 3165, 3186, 3202, 3260, 3589, 3599
Zero-point energy: 201.5 kcal/mol
Entropy at 298.15 K (vibrations below 60 cm^-1 counted as 60): 561.5 J/(mol K)
Rotational constants (GHz): 0.650, 0.158, 0.143